Computed electron affinities of radicals (gas phase, 298.15 K, ±0.5 kcal/mol):

radical,anion,electron affinity (kcal/mol)
[CH2]C(=O)OC1CC(=O)N(C=O)C1,[CH2-]C(=O)OC1CC(=O)N(C=O)C1,52.9
CC(=O)OC1[CH]C(=O)N(C=O)C1,CC(=O)OC1[CH-]C(=O)N(C=O)C1,65.2